Calculated bond strengths (isolated molecules, 298.15 K, from a machine-learned potential, ±0.6 kcal/mol):

COc1oc(NC(C)=O)cc1C(=O)O

bond	radicals formed	bond dissociation enthalpy (kcal/mol)
C-O	methyl radical, [CH3] + CC(=O)Nc1cc(C(=O)O)c([O])o1	41.0
C-O	methoxy radical, C[O] + CC(=O)Nc1cc(C(=O)O)[c]o1	109.6
C-N	COc1o[c]cc1C(=O)O + CC([NH])=O	117.3
C-N	COc1oc([NH])cc1C(=O)O + acetyl radical, C[C]=O	69.0
C-C	COc1oc(N[C]=O)cc1C(=O)O + methyl radical, [CH3]	89.7
C-C	COc1[c]cc(NC(C)=O)o1 + O=[C]O	114.2
C-O	COc1oc(NC(C)=O)cc1[C]=O + hydroxyl radical, [OH]	109.1
C-H	[CH2]Oc1oc(NC(C)=O)cc1C(=O)O + hydrogen atom, [H]	99.9
N-H	COc1oc([N]C(C)=O)cc1C(=O)O + hydrogen atom, [H]	81.9
C-H	[CH2]C(=O)Nc1cc(C(=O)O)c(OC)o1 + hydrogen atom, [H]	98.7
C-H	COc1oc(NC(C)=O)[c]c1C(=O)O + hydrogen atom, [H]	122.6
O-H	COc1oc(NC(C)=O)cc1C([O])=O + hydrogen atom, [H]	109.3

COc1oc(NC(C)=O)cc1[N+](=O)[O-]

bond	radicals formed	bond dissociation enthalpy (kcal/mol)
C-O	methyl radical, [CH3] + CC(=O)Nc1cc([N+](=O)[O-])c([O])o1	41.7
C-O	methoxy radical, C[O] + CC(=O)Nc1cc([N+](=O)[O-])[c]o1	110.1
C-N	COc1o[c]cc1[N+](=O)[O-] + CC([NH])=O	117.4
C-N	COc1oc([NH])cc1[N+](=O)[O-] + acetyl radical, C[C]=O	69.0
C-C	COc1oc(N[C]=O)cc1[N+](=O)[O-] + methyl radical, [CH3]	90.2
C-H	[CH2]Oc1oc(NC(C)=O)cc1[N+](=O)[O-] + hydrogen atom, [H]	99.8
N-H	COc1oc([N]C(C)=O)cc1[N+](=O)[O-] + hydrogen atom, [H]	82.7
C-H	[CH2]C(=O)Nc1cc([N+](=O)[O-])c(OC)o1 + hydrogen atom, [H]	97.7
C-H	COc1oc(NC(C)=O)[c]c1[N+](=O)[O-] + hydrogen atom, [H]	123.6
C-N	COc1[c]cc(NC(C)=O)o1 + O=[N+][O-]	76.7